**Car of single atoms of Ca and F, Ca17F8, computed**

Start (Å):
Ca -8.82 -0.15 -0.03
Ca -6.37 -0.07 -0.01
Ca -3.69 0.02 0.01
F 1.60 -0.01 -0.04
Ca 4.23 0.01 -0.03
Ca 6.82 -0.02 -0.05
F 8.79 0.60 -0.03
Ca 8.99 3.16 -0.05
Ca 6.61 3.64 -0.11
F 4.30 3.83 0.04
Ca 3.16 6.24 0.04
Ca 1.08 7.10 -0.08
Ca -1.53 7.13 -0.02
Ca -3.69 6.58 -0.02
Ca -4.97 4.10 -0.06
F -7.12 3.49 0.05
F -8.94 2.57 -0.06
Ca -2.91 -2.64 -0.00
F -7.76 -2.70 -0.06
Ca -6.58 -4.81 -0.06
F -4.05 -4.73 -0.08
Ca 7.80 -2.68 -0.09
Ca 2.77 -2.62 0.06
Ca 4.12 -4.88 0.01
F 6.53 -4.93 0.06

Relaxed: Ca17F8
Energy released: 892 kcal/mol, ±2%

Heated to 2200 K, 1.5 ps at each temperature: Ca13F6 and 2 Ca2F

---

**Spiral of single atoms of Ca and F, Ca13F16**

Start (Å):
F (-0.56, 1.30, -0.07); F (-2.21, -0.08, -0.03); Ca (-1.68, -2.22, -0.06); Ca (0.21, -3.37, -0.01); F (2.29, -2.96, 0.04); F (4.00, -1.38, 0.06); F (4.36, 0.92, -0.08); Ca (3.72, 3.04, 0.13); F (2.19, 4.70, -0.01); Ca (0.06, 5.43, -0.01); Ca (-2.18, 5.31, -0.04); F (-4.11, 4.31, -0.11); Ca (-5.67, 2.61, -0.01); F (-6.47, 0.59, -0.02); F (-6.53, -1.76, 0.03); F (-5.92, -4.06, -0.09); Ca (-4.48, -5.77, 0.06); F (-2.55, -6.89, -0.05); F (-0.27, -7.57, 0.03); Ca (1.93, -7.85, -0.05); F (4.06, -7.03, 0.08); Ca (5.86, -5.56, 0.00); Ca (7.47, -4.00, 0.07); Ca (8.49, -1.97, 0.13); Ca (8.69, 0.35, -0.02); Ca (8.55, 2.60, 0.03); F (7.86, 4.87, 0.13); F (6.53, 6.70, 0.05); F (4.92, 8.26, -0.04)

Relaxed: Ca8F12, Ca3F3 and Ca2F
Energy released: 1518 kcal/mol, ±2%

Heated to 2200 K, 1.5 ps at each temperature: Ca13F16